Calculated conformers (gas phase, atoms numbered as in the SMILES, hydrogens last, ±0.4 kJ/mol):

C(=C/[C@H]1CS1)/[C@@H]1N[C@H]2CCCC[C@H]2CS1:

| conformer | shape | relative energy (kJ/mol) |
| --- | --- | --- |
| 1 | C1-C2-C3-C4 164°; C2-C1-C6-N7 54° | 0.00 |
| 2 | C1-C2-C3-C4 151°; C2-C1-C6-N7 -36° | 0.51 |
| 3 | C1-C2-C3-C4 152°; C2-C1-C6-N7 -139° | 6.64 |
| 4 | C1-C2-C3-C4 167°; C2-C1-C6-N7 129° | 7.27 |
| 5 | C1-C2-C3-C4 -33°; C2-C1-C6-N7 -135° | 12.96 |

C(=C\[C@@H]1NCC[C@@H]2CCCO[C@@H]21)/[C@@H]1CCSCO1:

| conformer | shape | relative energy (kJ/mol) |
| --- | --- | --- |
| 1 | C1-C2-C3-N4 -12°; C2-C1-C13-C14 122°; C2 on C3 equatorial; C8 on C7 equatorial; O11 on C12 axial; C6 on C7 axial; C3 on C12 equatorial; C1 on C13 equatorial | 0.00 |
| 2 | C1-C2-C3-N4 -123°; C2-C1-C13-C14 123°; C2 on C3 equatorial; C8 on C7 equatorial; O11 on C12 axial; C6 on C7 axial; C3 on C12 equatorial; C1 on C13 equatorial | 3.61 |
| 3 | C1-C2-C3-N4 -121°; C2-C1-C13-C14 112° | 25.27 |

C(=C\[C@@H]1NCC[C@H]2CCCO[C@@H]21)/[C@@H]1CCSCO1:

| conformer | shape | relative energy (kJ/mol) |
| --- | --- | --- |
| 1 | C1-C2-C3-N4 8°; C2-C1-C13-C14 -114° | 0.00 |
| 2 | C1-C2-C3-N4 11°; C2-C1-C13-C14 125° | 1.89 |
| 3 | C1-C2-C3-N4 -115°; C2-C1-C13-C14 -7° | 6.44 |
| 4 | C1-C2-C3-N4 9°; C2-C1-C13-C14 -9° | 19.76 |
| 5 | C1-C2-C3-N4 -19°; C2-C1-C13-C14 111° | 22.94 |

C(=C/[C@@H]1NCCC[C@@H]2CCC[C@@H]21)/C1COC1:

| conformer | shape | relative energy (kJ/mol) |
| --- | --- | --- |
| 1 | C1-C2-C3-N4 -141°; C2-C1-C13-C14 -125° | 0.00 |
| 2 | C1-C2-C3-N4 -150°; C2-C1-C13-C14 141° | 5.95 |
| 3 | C1-C2-C3-N4 -126°; C2-C1-C13-C14 131° | 6.09 |
| 4 | C1-C2-C3-N4 35°; C2-C1-C13-C14 127° | 12.75 |

C(=C/[C@@H]1NCCC[C@H]2CCC[C@@H]21)/C1COC1:

| conformer | shape | relative energy (kJ/mol) |
| --- | --- | --- |
| 1 | C1-C2-C3-N4 -129°; C2-C1-C13-C14 137° | 0.00 |
| 2 | C1-C2-C3-N4 33°; C2-C1-C13-C14 -141° | 5.13 |
| 3 | C1-C2-C3-N4 -137°; C2-C1-C13-C14 143° | 5.79 |
| 4 | C1-C2-C3-N4 32°; C2-C1-C13-C14 124° | 6.00 |
| 5 | C1-C2-C3-N4 -103°; C2-C1-C13-C14 166° | 6.50 |

C(=C/[C@@H]1NCCC[C@H]2CCC[C@H]21)/C1COC1:

| conformer | shape | relative energy (kJ/mol) |
| --- | --- | --- |
| 1 | C1-C2-C3-N4 -133°; C2-C1-C13-C14 -122° | 0.00 |
| 2 | C1-C2-C3-N4 -118°; C2-C1-C13-C14 174° | 4.85 |
| 3 | C1-C2-C3-N4 51°; C2-C1-C13-C14 -139° | 6.05 |
| 4 | C1-C2-C3-N4 -112°; C2-C1-C13-C14 173° | 12.96 |
| 5 | C1-C2-C3-N4 37°; C2-C1-C13-C14 168° | 14.91 |